Geometry and vibrations, computed (gas phase, Å, at the energy minimum)

CN(C)[C@H]1CC[C@@H](CC(=O)O)C1, C9H17NO2

Harmonic vibrations (cm^-1): 34, 43, 72, 79, 133, 154, 210, 257, 267, 310, 326, 337, 392, 436, 466, 497, 530, 570, 618, 654, 664, 788, 857, 888, 891, 917, 932, 984, 996, 1022, 1064, 1070, 1100, 1116, 1129, 1139, 1156, 1174, 1203, 1219, 1249, 1256, 1278, 1288, 1292, 1314, 1317, 1322, 1357, 1360, 1393, 1396, 1435, 1441, 1463, 1471, 1491, 1493, 1500, 1501, 1509, 1518, 1520, 1816, 2890, 2931, 2938, 3016, 3035, 3039, 3047, 3061, 3084, 3085, 3086, 3090, 3112, 3120, 3133, 3137, 3771
Zero-point energy: 161.9 kcal/mol
Entropy at 298.15 K (vibrations below 60 cm^-1 counted as 60): 468.5 J/(mol K)
Rotational constants (GHz): 1.886, 0.443, 0.383

29
CN(C)[C@H]1CC[C@@H](CC(=O)O)C1 C9H17NO2
H 2.5635 0.6614 1.3142
H 0.8470 -1.0302 1.5435
C -1.0665 -0.4342 3.3489
H 1.5740 1.5132 -1.2453
H -2.2604 -0.2933 -1.6391
H 0.7393 0.6271 3.4521
N -0.2964 0.1528 -2.2232
H 0.0985 0.1809 -4.2712
H -1.2955 -0.7923 0.3925
O -1.6876 0.1430 4.4004
H -1.4094 -1.6542 -2.3987
C 0.4794 -0.0107 1.4009
C 1.6155 0.5835 -0.6787
H -0.5316 1.4741 2.6058
H -1.0207 0.9505 0.1841
H 1.3671 1.9126 1.0231
H 1.5119 0.4356 -3.2473
C 0.5846 -0.1235 -3.3460
C -0.5331 -0.0278 0.2606
H 2.5139 0.0504 -0.9857
C 0.3420 -0.2392 -0.9732
H 0.8330 -1.1948 -3.4217
C -1.5480 -0.5611 -2.4150
H -2.2910 -0.5224 4.7539
C 1.6046 0.8627 0.8381
H 0.6080 -1.3117 -1.0180
H -1.9735 -0.2858 -3.3785
O -1.3048 -1.5612 3.0013
C -0.0638 0.4944 2.7222

CN(C)[C@H]1CC[C@@H](Cl)C1, C7H14ClN

Harmonic vibrations (cm^-1): 53, 88, 133, 188, 255, 260, 294, 326, 342, 405, 468, 481, 500, 596, 774, 821, 856, 928, 953, 980, 989, 1014, 1067, 1084, 1095, 1124, 1129, 1175, 1199, 1214, 1254, 1258, 1275, 1294, 1314, 1319, 1339, 1356, 1366, 1396, 1442, 1472, 1492, 1493, 1500, 1502, 1510, 1518, 1519, 2892, 2934, 2940, 3051, 3063, 3071, 3086, 3087, 3089, 3111, 3126, 3132, 3135, 3138
Zero-point energy: 129.0 kcal/mol
Entropy at 298.15 K (vibrations below 60 cm^-1 counted as 60): 405.1 J/(mol K)
Rotational constants (GHz): 3.101, 0.700, 0.596

23
CN(C)[C@H]1CC[C@@H](Cl)C1 C7H14ClN
H 0.8719 3.1384 0.5207
H -0.4060 1.9365 -1.1109
H 1.8443 -0.9804 0.7096
C 1.7595 1.1864 0.9275
H -1.3195 -0.9696 -2.3265
H -1.3245 -3.0353 -0.2195
C -0.4810 -2.3476 -0.2131
C -1.8525 -0.8062 -1.3760
H 2.4419 1.3262 0.0906
H 0.6583 -0.1330 -1.2301
H -2.6750 -1.5164 -1.3177
C 0.1135 -0.0220 -0.2745
H 0.5819 -0.3752 1.8000
C 0.5783 2.1401 0.8366
N -0.9802 -0.9823 -0.2261
H 0.1505 -2.5692 -1.0883
H -2.2694 0.1981 -1.3862
Cl 2.7466 1.4331 2.3943
H 0.1271 2.2216 1.8248
H -1.3986 1.4361 0.2527
C -0.3842 1.4392 -0.1429
C 1.1182 -0.1865 0.8674
H 0.0989 -2.5320 0.6876

CN(C)[C@H]1CC[C@H](O)C1, C7H15NO

Harmonic vibrations (cm^-1): 30, 103, 141, 204, 260, 273, 296, 323, 354, 391, 435, 460, 496, 599, 758, 787, 849, 876, 930, 942, 959, 1014, 1047, 1065, 1072, 1093, 1101, 1132, 1175, 1199, 1215, 1228, 1255, 1274, 1302, 1309, 1313, 1338, 1359, 1378, 1397, 1424, 1441, 1470, 1482, 1486, 1498, 1502, 1508, 1513, 1519, 2928, 2931, 2938, 3029, 3042, 3060, 3073, 3085, 3086, 3094, 3109, 3129, 3133, 3136, 3835
Zero-point energy: 137.5 kcal/mol
Entropy at 298.15 K (vibrations below 60 cm^-1 counted as 60): 398.8 J/(mol K)
Rotational constants (GHz): 3.020, 1.066, 0.914

24
CN(C)[C@H]1CC[C@H](O)C1 C7H15NO
H 0.1068 -0.9228 -1.7044
H -3.1902 0.1126 -0.1690
H 2.4008 -0.9732 -0.6622
H -2.0618 -2.0128 -1.3802
H 0.7062 2.5812 0.6913
H 1.5368 1.5517 1.8739
O -2.0587 -1.8817 0.6858
H 2.4949 -0.6234 1.0774
H 2.4538 2.3663 0.5891
H -0.8598 1.7455 -0.7574
C 0.0747 0.0619 0.2080
C 2.4582 -0.1733 0.0720
C 1.5148 1.8657 0.8178
C -1.1499 0.9609 -0.0587
H -1.6170 -2.7246 0.8079
H 0.3809 -2.0494 -0.3660
C -0.1728 -1.1622 -0.6747
N 1.3357 0.7371 -0.0813
H 0.0613 -0.2623 1.2617
H 3.3869 0.3705 -0.0913
H -2.3929 0.3059 -1.7253
C -2.2314 0.0510 -0.6786
H -1.4993 1.4398 0.8534
C -1.6781 -1.3642 -0.5892

CN(C)[C@H]1CC[C@@H](O)C1, C7H15NO

Harmonic vibrations (cm^-1): 48, 94, 144, 224, 237, 315, 363, 399, 411, 450, 462, 474, 665, 682, 751, 818, 836, 846, 903, 931, 977, 981, 1024, 1033, 1063, 1086, 1100, 1123, 1169, 1187, 1196, 1224, 1241, 1264, 1293, 1311, 1319, 1344, 1350, 1361, 1383, 1441, 1470, 1475, 1486, 1491, 1501, 1504, 1510, 1518, 1531, 2949, 2953, 2958, 3052, 3060, 3066, 3093, 3096, 3097, 3114, 3128, 3131, 3145, 3150, 3661
Zero-point energy: 138.2 kcal/mol
Entropy at 298.15 K (vibrations below 60 cm^-1 counted as 60): 390.5 J/(mol K)
Rotational constants (GHz): 2.323, 1.422, 1.209

24
CN(C)[C@H]1CC[C@@H](O)C1 C7H15NO
H 1.5837 1.8667 0.2257
H -1.1780 -1.9730 1.0123
H 0.2719 -1.2891 -2.1603
H -1.9869 0.8444 2.2565
C 0.0284 0.2541 1.6460
N 0.7505 0.1954 -0.7477
C -0.9960 -1.2746 0.1926
C 0.3639 -0.6091 0.4261
H 1.1601 -1.3346 0.6529
C 1.1159 -0.6762 -1.8586
H -2.9858 -0.4268 0.5231
C -1.9789 -0.1014 0.2710
H 2.7295 0.5339 -0.0353
C 1.8739 1.0780 -0.4621
C -1.3739 0.8186 1.3567
H 2.1970 1.5473 -1.3892
H -0.0085 -0.4144 2.5071
H 0.7676 1.0170 1.8736
O -2.0915 0.5564 -0.9812
H 1.9544 -1.3388 -1.5980
H -1.0972 -1.8193 -0.7422
H 1.4111 -0.0666 -2.7102
H -1.1795 0.7799 -1.2202
H -1.3315 1.8322 0.9614